Heats of reaction (computed, gas phase, 298.15 K, ±3 kJ/mol):

reaction	reaction enthalpy (kJ/mol)
CC(=O)c1cc(C(F)(F)F)n[nH]1 + CN = CN=C(C)c1cc(C(F)(F)F)n[nH]1 + O	-10.0
CC(=O)c1cc(C(F)(F)F)n[nH]1 + ClCl = CC(=O)c1[nH]nc(C(F)(F)F)c1Cl + Cl	-99.0
CC(=O)c1cc(C(F)(F)F)n[nH]1 + NO = CC(=NO)c1cc(C(F)(F)F)n[nH]1 + O	-48.9
CC(=O)c1cc(C(F)(F)F)n[nH]1 + C = CC + O=Cc1cc(C(F)(F)F)n[nH]1	45.8
CC(=O)c1cc(C(F)(F)F)n[nH]1 + O = CC(O)(O)c1cc(C(F)(F)F)n[nH]1	-11.0
CC(=O)c1cc(C(F)(F)F)n[nH]1 + [H][H] = CC(O)c1cc(C(F)(F)F)n[nH]1	-49.4
CC(=O)c1cc(C(F)(F)F)n[nH]1 + O[N+](=O)[O-] = CC(=O)c1[nH]nc(C(F)(F)F)c1[N+](=O)[O-] + O	-77.0
CC(=O)c1cc(C(F)(F)F)n[nH]1 + CO = COC(C)(O)c1cc(C(F)(F)F)n[nH]1	-29.7
CC(=O)c1cc(C(N)=O)n[nH]1 + C = CC + NC(=O)c1cc(C=O)[nH]n1	45.6
CC(=O)c1cc(C(N)=O)n[nH]1 + O = CC(=O)c1cc(C(=O)O)n[nH]1 + N	19.5
CC(=O)c1cc(C(N)=O)n[nH]1 + C = CC(=O)c1cc(C)n[nH]1 + NC=O	41.1
CC(=O)c1cc(C(N)=O)n[nH]1 + ClCl = CC(=O)c1[nH]nc(C(N)=O)c1Cl + Cl	-96.1
CC(=O)c1cc(C(N)=O)n[nH]1 + O[N+](=O)[O-] = CC(=O)c1[nH]nc(C(N)=O)c1[N+](=O)[O-] + O	-77.1
CC(=O)c1cc(C(N)=O)n[nH]1 + C#N = CC(O)(C#N)c1cc(C(N)=O)n[nH]1	-17.5
CC(=O)c1cc(C(N)=O)n[nH]1 + O = CC(O)(O)c1cc(C(N)=O)n[nH]1	-8.6
CC(=O)c1cc(C(N)=O)n[nH]1 + [H][H] = CC(O)c1cc(C(N)=O)n[nH]1	-46.8
CC(=O)c1cc(C)[nH]n1 + ClCl = CC(=O)c1n[nH]c(C)c1Cl + Cl	-102.0
CC(=O)c1cc(C)[nH]n1 + ClCl = CC(=O)c1cc(CCl)[nH]n1 + Cl	-107.2
CC(=O)c1cc(C)[nH]n1 + [H][H] = Cc1cc(C(C)O)n[nH]1	-49.7
CC(=O)c1cc(C)[nH]n1 + O[N+](=O)[O-] = CC(=O)c1n[nH]c(C)c1[N+](=O)[O-] + O	-94.0
CC(=O)c1cc(C)[nH]n1 + C = CC + Cc1cc(C=O)n[nH]1	41.6
CC(=O)c1cc(C)[nH]n1 + O = Cc1cc(C(C)(O)O)n[nH]1	-8.8
CC(=O)c1cc(C)[nH]n1 + CN = CN=C(C)c1cc(C)[nH]n1 + O	-3.2
CC(=O)c1cc(C2CC2)n[nH]1 + ClCl = O=C(CCl)c1cc(C2CC2)n[nH]1 + Cl	-98.4
CC(=O)c1cc(C2CC2)n[nH]1 + [H][H] = CC(O)c1cc(C2CC2)n[nH]1	-42.5
CC(=O)c1cc(C2CC2)n[nH]1 + ClCl = CC(=O)c1[nH]nc(C2CC2)c1Cl + Cl	-110.2
CC(=O)c1cc(C2CC2)n[nH]1 + [H][H] = CCCc1cc(C(C)=O)[nH]n1	-148.8
CC(=O)c1cc(C2CC2)n[nH]1 + C#N = CC(O)(C#N)c1cc(C2CC2)n[nH]1	-19.2
CC(=O)c1cc(C2CC2)n[nH]1 + CO = COC(C)(O)c1cc(C2CC2)n[nH]1	-23.5
CC(=O)c1cc(C2CC2)n[nH]1 + NO = CC(=NO)c1cc(C2CC2)n[nH]1 + O	-45.9
CC(=O)c1cc(C2CC2)n[nH]1 + O = CC(O)(O)c1cc(C2CC2)n[nH]1	-6.3
CC(=O)c1cc(C=O)[nH]n1 + C = C=O + CC(=O)c1cc(C)[nH]n1	46.1
CC(=O)c1cc(C=O)[nH]n1 + O = CC(O)(O)c1cc(C=O)[nH]n1	-8.7
CC(=O)c1cc(C=O)[nH]n1 + O[N+](=O)[O-] = CC(=O)c1n[nH]c(C=O)c1[N+](=O)[O-] + O	-78.1
CC(=O)c1cc(C=O)[nH]n1 + C#N = CC(=O)c1cc(C(O)C#N)[nH]n1	-30.2
CC(=O)c1cc(C=O)[nH]n1 + [H][H] = CC(=O)c1cc(CO)[nH]n1	-62.8
CC(=O)c1cc(C=O)[nH]n1 + C#N = CC(O)(C#N)c1cc(C=O)[nH]n1	-28.7
CC(=O)c1cc(C=O)[nH]n1 + ClCl = CC(=O)c1n[nH]c(C=O)c1Cl + Cl	-97.3
CC(=O)c1cc(C=O)[nH]n1 + CN = CN=C(C)c1cc(C=O)[nH]n1 + O	-6.7
CC(=O)c1cc(C=O)n[nH]1 + ClCl = O=Cc1cc(C(=O)CCl)[nH]n1 + Cl	-96.0
CC(=O)c1cc(C=O)n[nH]1 + CN = CN=C(C)c1cc(C=O)n[nH]1 + O	-10.3
CC(=O)c1cc(C=O)n[nH]1 + O[N+](=O)[O-] = CC(=O)c1[nH]nc(C=O)c1[N+](=O)[O-] + O	-75.7
CC(=O)c1cc(C=O)n[nH]1 + OO = CC(=O)c1cc(C(=O)O)n[nH]1 + O	-358.7
CC(=O)c1cc(C=O)n[nH]1 + [H][H] = CC(O)c1cc(C=O)n[nH]1	-48.2
CC(=O)c1cc(C=O)n[nH]1 + ClCl = CC(=O)c1[nH]nc(C=O)c1Cl + Cl	-98.2
CC(=O)c1cc(C=O)n[nH]1 + O = CC(=O)c1cc(C(O)O)n[nH]1	-16.1
CC(=O)c1cc(C=O)n[nH]1 + [H][H] = CC(=O)c1cc(CO)n[nH]1	-63.2
CC(=O)c1cc(CN)[nH]n1 + ClCl = CC(=O)c1n[nH]c(CN)c1Cl + Cl	-102.6
CC(=O)c1cc(CN)[nH]n1 + NO = CC(=NO)c1cc(CN)[nH]n1 + O	-44.2
CC(=O)c1cc(CN)[nH]n1 + O[N+](=O)[O-] = CC(=O)c1n[nH]c(CN)c1[N+](=O)[O-] + O	-97.5
CC(=O)c1cc(CN)[nH]n1 + [H][H] = CC(O)c1cc(CN)[nH]n1	-48.9
CC(=O)c1cc(CN)[nH]n1 + C = CC(=O)c1cc(C)[nH]n1 + CN	22.4
CC(=O)c1cc(CN)[nH]n1 + C#N = CC(O)(C#N)c1cc(CN)[nH]n1	-33.0
CC(=O)c1cc(CN)[nH]n1 + CN = CN=C(C)c1cc(CN)[nH]n1 + O	-2.7
CC(=O)c1cc(CN)[nH]n1 + CO = COC(C)(O)c1cc(CN)[nH]n1	-21.6
CC(=O)c1cc(Cc2ccccc2)n[nH]1 + ClCl = CC(=O)c1cc(C(Cl)c2ccccc2)n[nH]1 + Cl	-114.4
CC(=O)c1cc(Cc2ccccc2)n[nH]1 + CO = COC(C)(O)c1cc(Cc2ccccc2)n[nH]1	-25.6
CC(=O)c1cc(Cc2ccccc2)n[nH]1 + ClCl = CC(=O)c1cc(Cc2ccc(Cl)cc2)n[nH]1 + Cl	-123.0
CC(=O)c1cc(Cc2ccccc2)n[nH]1 + O[N+](=O)[O-] = CC(=O)c1cc(Cc2ccccc2[N+](=O)[O-])n[nH]1 + O	-120.7
CC(=O)c1cc(Cc2ccccc2)n[nH]1 + CN = CN=C(C)c1cc(Cc2ccccc2)n[nH]1 + O	-6.4
CC(=O)c1cc(Cc2ccccc2)n[nH]1 + O[N+](=O)[O-] = CC(=O)c1cc(Cc2cccc([N+](=O)[O-])c2)n[nH]1 + O	-128.4
CC(=O)c1cc(Cc2ccccc2)n[nH]1 + ClCl = CC(=O)c1[nH]nc(Cc2ccccc2)c1Cl + Cl	-111.3
CC(=O)c1cc(Cc2ccccc2)n[nH]1 + NO = CC(=NO)c1cc(Cc2ccccc2)n[nH]1 + O	-46.1
CC(=O)c1cc(Cl)[nH]n1 + ClCl = O=C(CCl)c1cc(Cl)[nH]n1 + Cl	-99.9
CC(=O)c1cc(Cl)[nH]n1 + NO = CC(=NO)c1cc(Cl)[nH]n1 + O	-47.1
CC(=O)c1cc(Cl)[nH]n1 + [H][H] = CC(O)c1cc(Cl)[nH]n1	-51.6
CC(=O)c1cc(Cl)[nH]n1 + CO = COC(C)(O)c1cc(Cl)[nH]n1	-29.6
CC(=O)c1cc(Cl)[nH]n1 + O = CC(O)(O)c1cc(Cl)[nH]n1	-9.8
CC(=O)c1cc(Cl)[nH]n1 + O[N+](=O)[O-] = CC(=O)c1n[nH]c(Cl)c1[N+](=O)[O-] + O	-75.9
CC(=O)c1cc(Cl)[nH]n1 + C#N = CC(O)(C#N)c1cc(Cl)[nH]n1	-30.9
CC(=O)c1cc(N(C)C)[nH]n1 + O = CN(C)c1cc(C(C)(O)O)n[nH]1	-9.5
CC(=O)c1cc(N(C)C)[nH]n1 + O[N+](=O)[O-] = CC(=O)c1n[nH]c(N(C)C)c1[N+](=O)[O-] + O	-81.1
CC(=O)c1cc(N(C)C)[nH]n1 + NO = CC(=NO)c1cc(N(C)C)[nH]n1 + O	-44.9
CC(=O)c1cc(N(C)C)[nH]n1 + C = CC + CN(C)c1cc(C=O)n[nH]1	41.1
CC(=O)c1cc(N(C)C)[nH]n1 + ClCl = CC(=O)c1n[nH]c(N(C)C)c1Cl + Cl	-96.8
CC(=O)c1cc(N(C)C)[nH]n1 + CN = CN=C(C)c1cc(N(C)C)[nH]n1 + O	-3.5
CC(=O)c1cc(N(C)C)[nH]n1 + ClCl = CC(=O)c1cc(N(C)CCl)[nH]n1 + Cl	-136.0
CC(=O)c1cc(O)n[nH]1 + C#N = CC(O)(C#N)c1cc(O)n[nH]1	-20.6
CC(=O)c1cc(O)n[nH]1 + ClCl = CC(=O)c1[nH]nc(O)c1Cl + Cl	-102.8
CC(=O)c1cc(O)n[nH]1 + O[N+](=O)[O-] = CC(=O)c1[nH]nc(O)c1[N+](=O)[O-] + O	-107.4
CC(=O)c1cc(O)n[nH]1 + CN = CN=C(C)c1cc(O)n[nH]1 + O	11.3
CC(=O)c1cc(O)n[nH]1 + [H][H] = CC(O)c1cc(O)n[nH]1	-45.4
CC(=O)c1cc(O)n[nH]1 + O = CC(O)(O)c1cc(O)n[nH]1	-8.2
CC(=O)c1cc(O)n[nH]1 + ClCl = O=C(CCl)c1cc(O)n[nH]1 + Cl	-97.3
CC(=O)c1cc(O)n[nH]1 + C = CC + O=Cc1cc(O)n[nH]1	44.4
CC(=O)c1cc(S(C)(=O)=O)[nH]n1 + CO = COC(C)(O)c1cc(S(C)(=O)=O)[nH]n1	-29.4
CC(=O)c1cc(S(C)(=O)=O)[nH]n1 + O = CC(O)(O)c1cc(S(C)(=O)=O)[nH]n1	-10.8
CC(=O)c1cc(S(C)(=O)=O)[nH]n1 + C#N = CC(O)(C#N)c1cc(S(C)(=O)=O)[nH]n1	-30.6
CC(=O)c1cc(S(C)(=O)=O)[nH]n1 + NO = CC(=NO)c1cc(S(C)(=O)=O)[nH]n1 + O	-48.0
CC(=O)c1cc(S(C)(=O)=O)[nH]n1 + ClCl = CS(=O)(=O)c1cc(C(=O)CCl)n[nH]1 + Cl	-98.0
CC(=O)c1cc(S(C)(=O)=O)[nH]n1 + O[N+](=O)[O-] = CC(=O)c1n[nH]c(S(C)(=O)=O)c1[N+](=O)[O-] + O	-79.4
CC(=O)c1cc(S(C)(=O)=O)[nH]n1 + ClCl = CC(=O)c1n[nH]c(S(C)(=O)=O)c1Cl + Cl	-96.3